Bond lengths and angles (calculated, gas phase, atoms numbered as in the SMILES, hydrogens last)

**OCC[C@@]12CCC[C@@H]1[C@@H]1CCCC[C@@H]1C2**

| bond | length (Å) |
| --- | --- |
| O1-C2 | 1.424 |
| C2-C3 | 1.514 |
| C3-C4 | 1.531 |
| C4-C5 | 1.539 |
| C5-C6 | 1.526 |
| C6-C7 | 1.530 |
| C7-C8 | 1.539 |
| C8-C9 | 1.553 |
| C9-C10 | 1.531 |
| C10-C11 | 1.524 |
| C11-C12 | 1.523 |
| C12-C13 | 1.524 |
| C13-C14 | 1.526 |
| C14-C15 | 1.526 |
| C8-C4 | 1.572 |
| C14-C9 | 1.539 |
| C15-C4 | 1.540 |

| angle | value (degrees) |
| --- | --- |
| O1-C2-C3 | 107.2 |
| C2-C3-C4 | 114.7 |
| C3-C4-C5 | 111.5 |
| C3-C4-C8 | 110.7 |
| C3-C4-C15 | 111.6 |
| C5-C4-C8 | 105.3 |
| C5-C4-C15 | 113.6 |
| C8-C4-C15 | 103.6 |
| C4-C5-C6 | 105.3 |
| C5-C6-C7 | 102.9 |
| C6-C7-C8 | 105.3 |
| C7-C8-C9 | 117.6 |
| C7-C8-C4 | 105.5 |
| C9-C8-C4 | 106.8 |

**OCC[C@@]12CCC[C@@H]1[C@H]1CCCC[C@@H]1C2**

| bond | length (Å) |
| --- | --- |
| O1-C2 | 1.424 |
| C2-C3 | 1.513 |
| C3-C4 | 1.529 |
| C4-C5 | 1.542 |
| C5-C6 | 1.527 |
| C6-C7 | 1.529 |
| C7-C8 | 1.531 |
| C8-C9 | 1.529 |
| C9-C10 | 1.517 |
| C10-C11 | 1.530 |
| C11-C12 | 1.530 |
| C12-C13 | 1.531 |
| C13-C14 | 1.517 |
| C14-C15 | 1.521 |
| C8-C4 | 1.574 |
| C14-C9 | 1.523 |
| C15-C4 | 1.549 |

| angle | value (degrees) |
| --- | --- |
| O1-C2-C3 | 107.3 |
| C2-C3-C4 | 114.7 |
| C3-C4-C5 | 112.1 |
| C3-C4-C8 | 110.6 |
| C3-C4-C15 | 111.7 |
| C5-C4-C8 | 104.5 |
| C5-C4-C15 | 113.0 |
| C8-C4-C15 | 104.3 |
| C4-C5-C6 | 105.0 |
| C5-C6-C7 | 102.4 |
| C6-C7-C8 | 103.6 |
| C7-C8-C9 | 113.7 |
| C7-C8-C4 | 105.9 |
| C9-C8-C4 | 105.3 |

**OCC[C@@]12CCC[C@@H]1[C@H]1CCCC[C@H]1C2**

| bond | length (Å) |
| --- | --- |
| O1-C2 | 1.422 |
| C2-C3 | 1.519 |
| C3-C4 | 1.530 |
| C4-C5 | 1.545 |
| C5-C6 | 1.525 |
| C6-C7 | 1.525 |
| C7-C8 | 1.536 |
| C8-C9 | 1.534 |
| C9-C10 | 1.529 |
| C10-C11 | 1.524 |
| C11-C12 | 1.525 |
| C12-C13 | 1.526 |
| C13-C14 | 1.526 |
| C14-C15 | 1.529 |
| C8-C4 | 1.573 |
| C14-C9 | 1.538 |
| C15-C4 | 1.540 |

| angle | value (degrees) |
| --- | --- |
| O1-C2-C3 | 112.0 |
| C2-C3-C4 | 114.7 |
| C3-C4-C5 | 111.5 |
| C3-C4-C8 | 111.2 |
| C3-C4-C15 | 112.2 |
| C5-C4-C8 | 104.0 |
| C5-C4-C15 | 112.5 |
| C8-C4-C15 | 104.9 |
| C4-C5-C6 | 104.8 |
| C5-C6-C7 | 102.0 |
| C6-C7-C8 | 104.5 |
| C7-C8-C9 | 114.4 |
| C7-C8-C4 | 106.0 |
| C9-C8-C4 | 106.2 |

**OCC[C@@]12CCC[C@@H]1CC[C@@H]2C[C@H]1CC[C@H]2CCC[C@H]21**

| bond | length (Å) |
| --- | --- |
| O1-C2 | 1.422 |
| C2-C3 | 1.519 |
| C3-C4 | 1.532 |
| C4-C5 | 1.546 |
| C5-C6 | 1.527 |
| C6-C7 | 1.524 |
| C7-C8 | 1.534 |
| C8-C9 | 1.531 |
| C9-C10 | 1.525 |
| C10-C11 | 1.531 |
| C11-C12 | 1.531 |
| C12-C13 | 1.525 |
| C13-C14 | 1.530 |
| C14-C15 | 1.527 |
| C15-C16 | 1.537 |
| C16-C17 | 1.538 |
| C17-C18 | 1.525 |
| C18-C19 | 1.526 |
| C19-C20 | 1.538 |
| C8-C4 | 1.569 |
| C20-C13 | 1.542 |
| C11-C4 | 1.553 |
| C20-C16 | 1.566 |

| angle | value (degrees) |
| --- | --- |
| O1-C2-C3 | 111.7 |
| C2-C3-C4 | 116.3 |
| C3-C4-C5 | 111.3 |
| C3-C4-C8 | 109.7 |
| C3-C4-C11 | 111.9 |
| C5-C4-C8 | 104.2 |
| C5-C4-C11 | 114.1 |
| C8-C4-C11 | 105.0 |
| C4-C5-C6 | 104.8 |
| C5-C6-C7 | 101.9 |
| C6-C7-C8 | 103.9 |
| C7-C8-C9 | 114.2 |
| C7-C8-C4 | 105.9 |
| C9-C8-C4 | 106.0 |